Calculated deprotonation enthalpies (gas phase, 298.15 K, from a machine-learned potential, ±2 kJ/mol)

**NCC(CC(F)(F)F)Oc1ccccc1**

ion formed: atom | deprotonation enthalpy (kJ/mol)
[NH-]CC(CC(F)(F)F)Oc1ccccc1: N | 1597.3

**CC(=O)Oc1ccc(CC#N)s1**

CC(=O)Oc1ccc([CH-]C#N)s1: C | 1457.3
[CH2-]C(=O)Oc1ccc(CC#N)s1: C | 1481.2

**CSc1nccc(N)n1**

CSc1nccc([NH-])n1: N | 1460.7

**CC(C)c1cccc(NCc2ccccc2)c1**

CC(C)c1cccc([N-]Cc2ccccc2)c1: N | 1504.2

**CP(C)(=O)CCCCC(N)=O**

CP(C)(=O)CCCCC([NH-])=O: N | 1473.8
CP(C)(=O)CCC[CH-]C(N)=O: C | 1529.5

**CC(Cc1cncnn1)S(=O)(=O)Nc1ccc2nonc2c1**

CC(Cc1cncnn1)S(=O)(=O)[N-]c1ccc2nonc2c1: N | 1319.2
C[C-](Cc1cncnn1)S(=O)(=O)Nc1ccc2nonc2c1: C | 1448.1

**O=COCCCCO**

O=COCCCC[O-]: O | 1529.7

**COC(=O)N1CCOC(S)C1**

COC(=O)N1CCOC([S-])C1: S | 1433.1

**COC(=O)CC(C)COC(C)=O**

COC(=O)[CH-]C(C)COC(C)=O: C | 1528.7
[CH2-]C(=O)OCC(C)CC(=O)OC: C | 1543.1

**CC(=O)Nc1c[nH]c2cc(CN)ccc12**

CC(=O)Nc1c[n-]c2cc(CN)ccc12: N | 1418.1
CC(=O)[N-]c1c[nH]c2cc(CN)ccc12: N | 1455.6
[CH2-]C(=O)Nc1c[nH]c2cc(CN)ccc12: C | 1554.3
CC(=O)Nc1c[nH]c2cc(C[NH-])ccc12: N | 1624.3

**O=C(OCCO)OCc1ccco1**

O=C(OCC[O-])OCc1ccco1: O | 1521.2